Calculated bond strengths of C=Cc1cc(CO)ccn1 (isolated molecules, 298.15 K, some bonds left out, from a machine-learned potential, ±0.02 eV)

{"bond": "C-O", "radicals_formed": "[CH2]c1ccnc(C=C)c1 + hydroxyl radical, [OH]", "bond_dissociation_enthalpy_ev": 3.552}
{"bond": "C-H", "radicals_formed": "C=Cc1cc([CH]O)ccn1 + hydrogen atom, [H]", "bond_dissociation_enthalpy_ev": 3.589}
{"bond": "C-C", "radicals_formed": "C=Cc1c[c]ccn1 + [CH2]O", "bond_dissociation_enthalpy_ev": 4.282}
{"bond": "O-H", "radicals_formed": "C=Cc1cc(C[O])ccn1 + hydrogen atom, [H]", "bond_dissociation_enthalpy_ev": 4.557}
{"bond": "C-H", "radicals_formed": "C=Cc1cc(CO)c[c]n1 + hydrogen atom, [H]", "bond_dissociation_enthalpy_ev": 4.630}
{"bond": "C-H", "radicals_formed": "[CH]=Cc1cc(CO)ccn1 + hydrogen atom, [H]", "bond_dissociation_enthalpy_ev": 4.849}
{"bond": "C-C", "radicals_formed": "vinyl radical, [CH]=C + OCc1c[c]ncc1", "bond_dissociation_enthalpy_ev": 4.881}
{"bond": "C-H", "radicals_formed": "C=Cc1[c]c(CO)ccn1 + hydrogen atom, [H]", "bond_dissociation_enthalpy_ev": 4.899}
{"bond": "C-H", "radicals_formed": "C=Cc1cc(CO)[c]cn1 + hydrogen atom, [H]", "bond_dissociation_enthalpy_ev": 4.926}